**Computed tautomers (isolated molecules, 298.15 K, machine-learned potential, ±0.4 kcal/mol)**

tautomer A: tautomer B; ΔH (A to B) (kcal/mol); ΔG (A to B) (kcal/mol)
- C#CC1=CC=CC(=S)C1: C#Cc1cccc(S)c1; -23.6; -23.7
- CCCC(C)(C)C(=N)O: CCCC(C)(C)C(N)=O; -10.7; -11.5
- N=c1cc(C(=O)O)[nH]o1: Nc1cc(C(=O)O)no1; -17.2; -17.2
- N=C1CC(C(=O)O)=NO1: Nc1cc(C(=O)O)no1; -10.5; -10.5